Calculated conformers (isolated molecules, atoms numbered as in the SMILES, hydrogens last, from a machine-learned potential, ±0.4 kJ/mol)

CC(=O)N[C@H]1CCC[C@@H]2CC[C@@]2(C)C1:

conformer: shape, relative energy (kJ/mol)
- 1: C1-C2-N4-C5 -176°; C2-N4-C5-C6 77°, 0.00
- 2: C1-C2-N4-C5 174°; C2-N4-C5-C6 153°, 2.21
- 3: C1-C2-N4-C5 -176°; C2-N4-C5-C6 -63°, 8.28
- 4: C1-C2-N4-C5 10°; C2-N4-C5-C6 84°, 11.31
- 5: C1-C2-N4-C5 -13°; C2-N4-C5-C6 148°, 12.62

CC(=O)N[C@H]1CCC[C@H]2CC[C@H]2S1:

- 1: C1-C2-N4-C5 175°; C2-N4-C5-C6 143°, 0.00
- 2: C1-C2-N4-C5 177°; C2-N4-C5-C6 85°, 1.49
- 3: C1-C2-N4-C5 176°; C2-N4-C5-C6 79°, 3.88
- 4: C1-C2-N4-C5 -13°; C2-N4-C5-C6 163°, 9.26
- 5: C1-C2-N4-C5 178°; C2-N4-C5-C6 83°, 9.50

CC(=O)N[C@H]1CCC[C@H]2CC[C@@H]2S1:

- 1: C1-C2-N4-C5 176°; C2-N4-C5-C6 82°, 0.00
- 2: C1-C2-N4-C5 173°; C2-N4-C5-C6 76°, 3.51
- 3: C1-C2-N4-C5 -171°; C2-N4-C5-C6 -68°, 5.93
- 4: C1-C2-N4-C5 -15°; C2-N4-C5-C6 153°, 11.04

CC(=O)N[C@H]1CCC[C@@H]2CC[C@H]2S1:

- 1: C1-C2-N4-C5 173°; C2-N4-C5-C6 78°, 0.00
- 2: C1-C2-N4-C5 174°; C2-N4-C5-C6 120°, 6.27
- 3: C1-C2-N4-C5 -14°; C2-N4-C5-C6 153°, 13.15
- 4: C1-C2-N4-C5 179°; C2-N4-C5-C6 77°, 15.05
- 5: C1-C2-N4-C5 2°; C2-N4-C5-C6 97°, 15.16

CC(=O)N[C@H]1CCC[C@@H]2CC[C@@H]2S1:

- 1: C1-C2-N4-C5 176°; C2-N4-C5-C6 81°, 0.00
- 2: C1-C2-N4-C5 172°; C2-N4-C5-C6 79°, 3.58
- 3: C1-C2-N4-C5 174°; C2-N4-C5-C6 142°, 4.18
- 4: C1-C2-N4-C5 -173°; C2-N4-C5-C6 -64°, 7.27

CC(=O)N[C@H]1CCC[C@H]2CCC[C@@H]21:

- 1: C1-C2-N4-C5 176°; C2-N4-C5-C6 144°; N4 on C5 equatorial; C10 on C9 equatorial; C12 on C13 equatorial, 0.00
- 2: C1-C2-N4-C5 -178°; C2-N4-C5-C6 84°; N4 on C5 equatorial; C10 on C9 equatorial; C12 on C13 equatorial, 0.07
- 3: C1-C2-N4-C5 179°; C2-N4-C5-C6 -65°; N4 on C5 equatorial; C10 on C9 equatorial; C12 on C13 equatorial, 5.85
- 4: C1-C2-N4-C5 10°; C2-N4-C5-C6 89°; N4 on C5 equatorial; C10 on C9 equatorial; C12 on C13 equatorial, 9.82
- 5: C1-C2-N4-C5 -10°; C2-N4-C5-C6 135°; N4 on C5 equatorial; C10 on C9 equatorial; C12 on C13 equatorial, 10.23